**Computed reaction thermochemistry (isolated molecules, 298.15 K, ±3 kJ/mol)**

reaction,type,ΔH (kJ/mol)
NCc1c[nH]c(C(F)(F)F)n1 + O[N+](=O)[O-] → NCc1nc(C(F)(F)F)[nH]c1[N+](=O)[O-] + O,nitration of the aromatic ring with nitric acid,-109.0
NCc1c[nH]c(C(F)(F)F)n1 + ClCl → NC(Cl)c1c[nH]c(C(F)(F)F)n1 + Cl,chlorination of a saturated carbon,-141.4
NCc1c[nH]c(C(F)(F)F)n1 + C → CN + Cc1c[nH]c(C(F)(F)F)n1,exchange of groups with methane,17.2
NCc1c[nH]c(C(F)(F)F)n1 + ClCl → NCc1nc(C(F)(F)F)[nH]c1Cl + Cl,chlorination of the aromatic ring,-106.7